# Reaction thermochemistry (computed, isolated molecules, 298.15 K, ±4 kJ/mol)

reaction: reaction enthalpy (kJ/mol) | Gibbs energy of reaction (kJ/mol)
- COc1ccc(-c2ccc(C(C)CCl)[nH]2)cc1 + Cl (hydrogen chloride) → COc1ccc(-c2ccc(C(C)C)[nH]2)cc1 + ClCl (chlorine): 124 | 120
- CC(C)c1ccc(-c2ccc(OCCl)cc2)[nH]1 + Cl (hydrogen chloride) → COc1ccc(-c2ccc(C(C)C)[nH]2)cc1 + ClCl (chlorine): 127 | 123
- COc1ccc(-c2[nH]c(C(C)C)cc2[N+](=O)[O-])cc1 + O (water) → COc1ccc(-c2ccc(C(C)C)[nH]2)cc1 + O[N+](=O)[O-] (nitric acid): 128 | 119
- COc1ccc(-c2cc(Cl)c(C(C)C)[nH]2)cc1 + Cl (hydrogen chloride) → COc1ccc(-c2ccc(C(C)C)[nH]2)cc1 + ClCl (chlorine): 119 | 117
- COc1ccc(-c2ccc(C(C)C)[nH]2)c([N+](=O)[O-])c1 + O (water) → COc1ccc(-c2ccc(C(C)C)[nH]2)cc1 + O[N+](=O)[O-] (nitric acid): 117 | 108
- COc1ccc(-c2ccc(C(C)C)[nH]2)c(Cl)c1 + Cl (hydrogen chloride) → COc1ccc(-c2ccc(C(C)C)[nH]2)cc1 + ClCl (chlorine): 121 | 117
- CCC (propane) + COc1ccc(-c2ccc(C)[nH]2)cc1 → COc1ccc(-c2ccc(C(C)C)[nH]2)cc1 + C (methane): -16 | -7
- COc1ccc(-c2ccc(CC(=O)O)[nH]2)c([N+](=O)[O-])c1 + O (water) → COc1ccc(-c2ccc(CC(=O)O)[nH]2)cc1 + O[N+](=O)[O-] (nitric acid): 110 | 102
- CNC(=O)Cc1ccc(-c2ccc(OC)cc2)[nH]1 + O (water) → COc1ccc(-c2ccc(CC(=O)O)[nH]2)cc1 + CN (methylamine): 33 | 31
- COC(=O)Cc1ccc(-c2ccc(OC)cc2)[nH]1 + O (water) → COc1ccc(-c2ccc(CC(=O)O)[nH]2)cc1 + CO (methanol): 22 | 16
- CCc1ccc(-c2ccc(OC)cc2)[nH]1 + O=CO (formic acid) → COc1ccc(-c2ccc(CC(=O)O)[nH]2)cc1 + C (methane): -44 | -34
- CC(=O)O (acetic acid) + COc1ccc(-c2ccc(C)[nH]2)cc1 → COc1ccc(-c2ccc(CC(=O)O)[nH]2)cc1 + C (methane): -12 | 2
- COc1ccc(-c2ccc(CC(=O)O)[nH]2)c(Cl)c1 + Cl (hydrogen chloride) → COc1ccc(-c2ccc(CC(=O)O)[nH]2)cc1 + ClCl (chlorine): 119 | 115
- COc1ccc(-c2ccc(C)[nH]2)cc1 + O=C=O (carbon dioxide) → COc1ccc(-c2ccc(CC(=O)O)[nH]2)cc1: 26 | 74
- COc1ccc(-c2cc([N+](=O)[O-])c(CC(=O)O)[nH]2)cc1 + O (water) → COc1ccc(-c2ccc(CC(=O)O)[nH]2)cc1 + O[N+](=O)[O-] (nitric acid): 140 | 132